Enthalpies of homolysis, computed (isolated molecules, 298.15 K, from a machine-learned potential, ±1.9 kJ/mol)

CCNC(=O)NC1CO1

bond: radicals formed | enthalpy of homolysis (kJ/mol)
N-H: CC[N]C(=O)NC1CO1 + hydrogen atom, [H] | 433
C-H: CCNC(=O)NC1[CH]O1 + hydrogen atom, [H] | 430
C-H: [CH2]CNC(=O)NC1CO1 + hydrogen atom, [H] | 428
N-H: CCNC(=O)[N]C1CO1 + hydrogen atom, [H] | 422
C-H: CCNC(=O)N[C]1CO1 + hydrogen atom, [H] | 421
C-N: CCNC([NH])=O + [CH]1CO1 | 414
C-N: CC[NH] + O=[C]NC1CO1 | 401
C-H: C[CH]NC(=O)NC1CO1 + hydrogen atom, [H] | 393
C-N: ethyl radical, [CH2]C + [NH]C(=O)NC1CO1 | 385
C-N: CCN[C]=O + [NH]C1CO1 | 382
C-C: methyl radical, [CH3] + [CH2]NC(=O)NC1CO1 | 354

C=COCC=CBr

C-H: [CH]=COCC=CBr + hydrogen atom, [H] | 473
C-H: C=[C]OCC=CBr + hydrogen atom, [H] | 464
C-H: C=COCC=[C]Br + hydrogen atom, [H] | 456
C-H: C=COC[C]=CBr + hydrogen atom, [H] | 454
C-O: vinyl radical, [CH]=C + [O]CC=CBr | 423
C-C: [CH2]OC=C + [CH]=CBr | 411
C-H: C=CO[CH]C=CBr + hydrogen atom, [H] | 344
C-Br: [CH]=CCOC=C + bromine atom, [Br] | 338
C-O: C=C[O] + [CH2]C=CBr | 206